Acidities, computed (isolated molecules, 298.15 K, ±0.02 eV):

O=C(O)OCCl

ion formed: atom | deprotonation enthalpy (eV)
O=C([O-])OCCl: O | 14.203

CC(C)c1cc([N+](=O)[O-])n[nH]1

CC(C)c1cc([N+](=O)[O-])n[n-]1: N | 14.418

C#CC1CCC(C(N)=O)C(OC(C)=O)C1

C#CC1CCC(C([NH-])=O)C(OC(C)=O)C1: N | 15.324
C#CC1CCC(C(N)=O)C(OC([CH2-])=O)C1: C | 15.509
[C-]#CC1CCC(C(N)=O)C(OC(C)=O)C1: C | 15.926

O=C(OCC1CC1)C(O)Br

O=C(OCC1CC1)[C-](O)Br: C | 15.918